**Computed reaction enthalpies from bond strengths (gas phase, 298.15 K, bond dissociation enthalpies in kcal/mol, ±0.6 kcal/mol)**

NNC(=NO)N1CC(NC(=O)n2cccn2)CN1 + ClCl (chlorine) → NNC(=NO)N1CC(NC(=O)n2cc(Cl)cn2)CN1 + Cl (hydrogen chloride)
Broken: C-H in NNC(=NO)N1CC(NC(=O)n2cccn2)CN1 121.0, Cl-Cl in ClCl (chlorine) 57.8
Formed: C-Cl in NNC(=NO)N1CC(NC(=O)n2cc(Cl)cn2)CN1 99.6, H-Cl in Cl (hydrogen chloride) 103.0
ΔH = 178.8 - 202.6 = -23.8 kcal/mol

CCCCc1ccccc1 + Cl (hydrogen chloride) → CC(Cl)CCc1ccccc1 + [H][H] (hydrogen)
Broken: C-H in CCCCc1ccccc1 98.8, Cl-H in Cl (hydrogen chloride) 103.0
Formed: C-Cl in CC(Cl)CCc1ccccc1 86.6, H-H in [H][H] (hydrogen) 104.1
ΔH = 201.8 - 190.7 = 11.1 kcal/mol

C#Cc1ccc2nc(C#C)[nH]c2c1 + F (hydrogen fluoride) → C#Cc1nc2ccc(F)cc2[nH]1 + C#C (acetylene)
Broken: C-C in C#Cc1ccc2nc(C#C)[nH]c2c1 140.2, F-H in F (hydrogen fluoride) 136.3
Formed: C-F in C#Cc1nc2ccc(F)cc2[nH]1 126.2, C-H in C#C (acetylene) 133.2
ΔH = 276.5 - 259.4 = 17.1 kcal/mol